## Computed bond dissociation enthalpy by substituent (isolated molecules, 298.15 K, ±0.5 kcal/mol)

| substituent | molecule | product | bond dissociation enthalpy (kcal/mol) |
| --- | --- | --- | --- |
| tert-butyl | CC(C)(C)c1cccc(CCl)c1 | CC(C)(C)c1[c]ccc(CCl)c1 + [H] | 111.6 |
| dimethylphosphino | CP(C)c1cccc(CCl)c1 | CP(C)c1[c]ccc(CCl)c1 + [H] | 111.7 |
| isopropenyl | C=C(C)c1cccc(CCl)c1 | C=C(C)c1[c]ccc(CCl)c1 + [H] | 112.0 |
| isopropyl | CC(C)c1cccc(CCl)c1 | CC(C)c1[c]ccc(CCl)c1 + [H] | 112.3 |
| cyclobutyl | ClCc1cccc(C2CCC2)c1 | ClCc1cc[c]c(C2CCC2)c1 + [H] | 112.3 |
| methylthio | CSc1cccc(CCl)c1 | CSc1[c]ccc(CCl)c1 + [H] | 112.4 |
| aminomethyl | NCc1cccc(CCl)c1 | NCc1[c]ccc(CCl)c1 + [H] | 112.8 |
| ethyl | CCc1cccc(CCl)c1 | CCc1[c]ccc(CCl)c1 + [H] | 112.8 |
| phenyl | ClCc1cccc(-c2ccccc2)c1 | ClCc1cc[c]c(-c2ccccc2)c1 + [H] | 112.9 |
| 2-hydroxyethyl | OCCc1cccc(CCl)c1 | OCCc1[c]ccc(CCl)c1 + [H] | 112.9 |
| carboxymethyl | O=C(O)Cc1cccc(CCl)c1 | O=C(O)Cc1[c]ccc(CCl)c1 + [H] | 112.9 |
| 4-cyanophenyl | N#Cc1ccc(-c2cccc(CCl)c2)cc1 | N#Cc1ccc(-c2[c]ccc(CCl)c2)cc1 + [H] | 112.9 |
| 4-(trifluoromethyl)phenyl | FC(F)(F)c1ccc(-c2cccc(CCl)c2)cc1 | FC(F)(F)c1ccc(-c2[c]ccc(CCl)c2)cc1 + [H] | 112.9 |
| 4-nitrophenyl | O=[N+]([O-])c1ccc(-c2cccc(CCl)c2)cc1 | O=[N+]([O-])c1ccc(-c2[c]ccc(CCl)c2)cc1 + [H] | 112.9 |
| methoxy | COc1cccc(CCl)c1 | COc1[c]ccc(CCl)c1 + [H] | 113.0 |
| mercapto | Sc1cccc(CCl)c1 | Sc1[c]ccc(CCl)c1 + [H] | 113.1 |
| hydroxy | Oc1cccc(CCl)c1 | Oc1[c]ccc(CCl)c1 + [H] | 113.6 |
| methoxycarbonyl | COC(=O)c1cccc(CCl)c1 | COC(=O)c1[c]ccc(CCl)c1 + [H] | 114.0 |
| trifluoromethoxy | FC(F)(F)Oc1cccc(CCl)c1 | FC(F)(F)Oc1[c]ccc(CCl)c1 + [H] | 114.3 |
| cyano | N#Cc1cccc(CCl)c1 | N#Cc1[c]ccc(CCl)c1 + [H] | 114.9 |

| substituent | molecule | product | bond dissociation enthalpy (kcal/mol) |
| --- | --- | --- | --- |
| acetyl | COCNCC(C)=O | COCN[CH]C(C)=O + [H] | 77.9 |
| carboxy | COCNCC(=O)O | COCN[CH]C(=O)O + [H] | 80.2 |
| phenyl | COCNCc1ccccc1 | COCN[CH]c1ccccc1 + [H] | 81.2 |
| ethynyl | C#CCNCOC | C#C[CH]NCOC + [H] | 81.2 |
| methoxycarbonyl | COCNCC(=O)OC | COCN[CH]C(=O)OC + [H] | 81.4 |
| nitro | COCNC[N+](=O)[O-] | COCN[CH][N+](=O)[O-] + [H] | 86.6 |
| methylthio | COCNCSC | COCN[CH]SC + [H] | 89.7 |
| dimethylamino | COCNCN(C)C | COCN[CH]N(C)C + [H] | 91.6 |
| amino | COCNCN | COCN[CH]N + [H] | 91.7 |
| cyclopropyl | COCNCC1CC1 | COCN[CH]C1CC1 + [H] | 92.1 |
| ethyl | CCCNCOC | CC[CH]NCOC + [H] | 92.7 |
| acetamido | COCNCNC(C)=O | COCN[CH]NC(C)=O + [H] | 92.7 |
| trifluoromethyl | COCNCC(F)(F)F | COCN[CH]C(F)(F)F + [H] | 92.9 |
| isopropyl | COCNCC(C)C | COCN[CH]C(C)C + [H] | 92.9 |
| hydroxymethyl | COCNCCO | COCN[CH]CO + [H] | 93.3 |
| tert-butyl | COCNCC(C)(C)C | COCN[CH]C(C)(C)C + [H] | 93.7 |
| H | CNCOC | [CH2]NCOC + [H] | 94.1 |
| methoxy | COCNCOC | CO[CH]NCOC + [H] | 94.3 |
| hydroxy | COCNCO | COCN[CH]O + [H] | 97.6 |
| fluoro | COCNCF | COCN[CH]F + [H] | 99.6 |

| substituent | molecule | product | bond dissociation enthalpy (kcal/mol) |
| --- | --- | --- | --- |
| dimethylamino | CN(C)CNS(=O)(=O)Cc1ccccc1 | CN(C)CN[S](=O)=O + [CH2]c1ccccc1 | 62.9 |
| methyl | CCNS(=O)(=O)Cc1ccccc1 | CCN[S](=O)=O + [CH2]c1ccccc1 | 63.3 |
| amino | NCNS(=O)(=O)Cc1ccccc1 | NCN[S](=O)=O + [CH2]c1ccccc1 | 63.4 |
| tert-butyl | CC(C)(C)CNS(=O)(=O)Cc1ccccc1 | CC(C)(C)CN[S](=O)=O + [CH2]c1ccccc1 | 63.5 |
| cyclopropyl | O=S(=O)(Cc1ccccc1)NCC1CC1 | O=[S](=O)NCC1CC1 + [CH2]c1ccccc1 | 63.7 |
| vinyl | C=CCNS(=O)(=O)Cc1ccccc1 | C=CCN[S](=O)=O + [CH2]c1ccccc1 | 63.7 |
| ethyl | CCCNS(=O)(=O)Cc1ccccc1 | CCCN[S](=O)=O + [CH2]c1ccccc1 | 63.9 |
| hydroxymethyl | O=S(=O)(Cc1ccccc1)NCCO | O=[S](=O)NCCO + [CH2]c1ccccc1 | 63.9 |
| carbamoyl | NC(=O)CNS(=O)(=O)Cc1ccccc1 | NC(=O)CN[S](=O)=O + [CH2]c1ccccc1 | 64.3 |
| methoxycarbonyl | COC(=O)CNS(=O)(=O)Cc1ccccc1 | COC(=O)CN[S](=O)=O + [CH2]c1ccccc1 | 64.3 |
| phenyl | O=S(=O)(Cc1ccccc1)NCc1ccccc1 | O=[S](=O)NCc1ccccc1 + [CH2]c1ccccc1 | 64.5 |
| trifluoromethyl | O=S(=O)(Cc1ccccc1)NCC(F)(F)F | O=[S](=O)NCC(F)(F)F + [CH2]c1ccccc1 | 64.6 |
| methylthio | CSCNS(=O)(=O)Cc1ccccc1 | CSCN[S](=O)=O + [CH2]c1ccccc1 | 64.7 |
| methoxy | COCNS(=O)(=O)Cc1ccccc1 | COCN[S](=O)=O + [CH2]c1ccccc1 | 64.7 |
| chloro | O=S(=O)(Cc1ccccc1)NCCl | O=[S](=O)NCCl + [CH2]c1ccccc1 | 65.0 |
| acetyl | CC(=O)CNS(=O)(=O)Cc1ccccc1 | CC(=O)CN[S](=O)=O + [CH2]c1ccccc1 | 65.0 |
| fluoro | O=S(=O)(Cc1ccccc1)NCF | O=[S](=O)NCF + [CH2]c1ccccc1 | 65.6 |
| cyano | N#CCNS(=O)(=O)Cc1ccccc1 | N#CCN[S](=O)=O + [CH2]c1ccccc1 | 65.8 |
| hydroxy | O=S(=O)(Cc1ccccc1)NCO | O=[S](=O)NCO + [CH2]c1ccccc1 | 66.4 |
| methylsulfonyl | CS(=O)(=O)CNS(=O)(=O)Cc1ccccc1 | CS(=O)(=O)CN[S](=O)=O + [CH2]c1ccccc1 | 66.7 |